## Computed conformers of CCCC[C@@H](Cl)C(C)=O (isolated molecules, atoms numbered as in the SMILES, hydrogens last, from a machine-learned potential, ±0.4 kJ/mol)

| conformer | shape | energy above the lowest (kJ/mol) |
| --- | --- | --- |
| 1 | C1-C2-C3-C4 175°; C2-C3-C4-C5 58°; C3-C4-C5-Cl6 58°; C4-C5-C7-C8 -89° | 0.0 |
| 2 | C1-C2-C3-C4 180°; C2-C3-C4-C5 -180°; C3-C4-C5-Cl6 172°; C4-C5-C7-C8 163° | 0.4 |
| 3 | C1-C2-C3-C4 -64°; C2-C3-C4-C5 -176°; C3-C4-C5-Cl6 171°; C4-C5-C7-C8 163° | 2.6 |
| 4 | C1-C2-C3-C4 57°; C2-C3-C4-C5 57°; C3-C4-C5-Cl6 63°; C4-C5-C7-C8 -63° | 3.3 |
| 5 | C1-C2-C3-C4 -63°; C2-C3-C4-C5 -177°; C3-C4-C5-Cl6 67°; C4-C5-C7-C8 -61° | 3.6 |